Enthalpies of homolysis, computed (gas phase, 298.15 K, ±0.5 kcal/mol)

CSc1cncc(CO)c1

bond: radicals formed, enthalpy of homolysis (kcal/mol)
- C-S: methyl radical ([CH3]) + OCc1cncc([S])c1, 68.2
- C-S: C[S] + OCc1c[c]cnc1, 86.6
- C-C: CSc1c[c]cnc1 + [CH2]O, 99.6
- C-O: [CH2]c1cncc(SC)c1 + hydroxyl radical ([OH]), 81.8
- C-H: [CH2]Sc1cncc(CO)c1 + hydrogen atom ([H]), 94.4
- C-H: CSc1[c]ncc(CO)c1 + hydrogen atom ([H]), 106.6
- C-H: CSc1cn[c]c(CO)c1 + hydrogen atom ([H]), 107.6
- C-H: CSc1cncc([CH]O)c1 + hydrogen atom ([H]), 82.9
- O-H: CSc1cncc(C[O])c1 + hydrogen atom ([H]), 105.3
- C-H: CSc1[c]c(CO)cnc1 + hydrogen atom ([H]), 112.3

COc1ccc2c(S(C)(=O)=O)c[nH]c2c1

- C-O: methyl radical ([CH3]) + CS(=O)(=O)c1c[nH]c2cc([O])ccc12, 62.6
- C-O: methoxy radical (C[O]) + CS(=O)(=O)c1c[nH]c2c[c]ccc12, 101.8
- C-S: COc1ccc2[c]c[nH]c2c1 + C[S](=O)=O, 92.4
- C-S: COc1ccc2c([S](=O)=O)c[nH]c2c1 + methyl radical ([CH3]), 72.2
- C-H: [CH2]Oc1ccc2c(S(C)(=O)=O)c[nH]c2c1 + hydrogen atom ([H]), 97.6
- C-H: COc1[c]cc2c(S(C)(=O)=O)c[nH]c2c1 + hydrogen atom ([H]), 113.3
- C-H: COc1c[c]c2c(S(C)(=O)=O)c[nH]c2c1 + hydrogen atom ([H]), 114.5
- C-H: [CH2]S(=O)(=O)c1c[nH]c2cc(OC)ccc12 + hydrogen atom ([H]), 103.9
- C-H: COc1ccc2c(S(C)(=O)=O)[c][nH]c2c1 + hydrogen atom ([H]), 121.6
- N-H: COc1ccc2c(c1)[N]C=C2S(C)(=O)=O + hydrogen atom ([H]), 92.8
- C-H: COc1[c]c2[nH]cc(S(C)(=O)=O)c2cc1 + hydrogen atom ([H]), 114.1

C=CN1CCC(F)CC1

- C-N: vinyl radical ([CH]=C) + FC1CC[N]CC1, 96.6
- C-F: C=CN1CC[CH]CC1 + fluorine atom ([F]), 115.2
- C-H: [CH]=CN1CCC(F)CC1 + hydrogen atom ([H]), 112.8
- C-H: C=[C]N1CCC(F)CC1 + hydrogen atom ([H]), 107.0
- C-H: C=CN1[CH]CC(F)CC1 + hydrogen atom ([H]), 91.9
- C-H: C=CN1C[CH]C(F)CC1 + hydrogen atom ([H]), 101.5
- C-H: C=CN1CC[C](F)CC1 + hydrogen atom ([H]), 98.7

C=CCOC(=O)NCCO

- C-C: vinyl radical ([CH]=C) + [CH2]OC(=O)NCCO, 99.5
- C-O: allyl radical ([CH2]C=C) + [O]C(=O)NCCO, 74.1
- C-O: C=CC[O] + O=[C]NCCO, 99.8
- C-N: C=CCO[C]=O + [NH]CCO, 101.3
- C-N: C=CCOC([NH])=O + [CH2]CO, 98.1
- C-C: [CH2]NC(=O)OCC=C + [CH2]O, 82.3
- C-O: [CH2]CNC(=O)OCC=C + hydroxyl radical ([OH]), 96.2
- C-H: [CH]=CCOC(=O)NCCO + hydrogen atom ([H]), 111.8
- C-H: C=[C]COC(=O)NCCO + hydrogen atom ([H]), 109.5
- C-H: C=C[CH]OC(=O)NCCO + hydrogen atom ([H]), 83.0
- N-H: C=CCOC(=O)[N]CCO + hydrogen atom ([H]), 107.5
- C-H: C=CCOC(=O)N[CH]CO + hydrogen atom ([H]), 93.7
- C-H: C=CCOC(=O)NC[CH]O + hydrogen atom ([H]), 92.9
- O-H: C=CCOC(=O)NCC[O] + hydrogen atom ([H]), 105.6

NCc1cnc(CN)o1

- C-N: amino radical ([NH2]) + [CH2]c1cnc(CN)o1, 71.0
- C-C: [CH2]N + NCc1nc[c]o1, 105.9
- C-C: NCc1cn[c]o1 + [CH2]N, 104.8
- C-N: [CH2]c1ncc(CN)o1 + amino radical ([NH2]), 73.1
- N-H: [NH]Cc1cnc(CN)o1 + hydrogen atom ([H]), 101.9
- C-H: N[CH]c1cnc(CN)o1 + hydrogen atom ([H]), 79.9
- C-H: NCc1[c]nc(CN)o1 + hydrogen atom ([H]), 119.0
- C-H: N[CH]c1ncc(CN)o1 + hydrogen atom ([H]), 79.1
- N-H: [NH]Cc1ncc(CN)o1 + hydrogen atom ([H]), 100.8

CCC(=N)CC1CO1

- C-C: methyl radical ([CH3]) + [CH2]C(=N)CC1CO1, 80.7
- C-C: ethyl radical ([CH2]C) + N=[C]CC1CO1, 88.4
- C-C: CC[C]=N + [CH2]C1CO1, 85.9
- C-C: [CH2]C(=N)CC + [CH]1CO1, 87.7
- C-H: [CH2]CC(=N)CC1CO1 + hydrogen atom ([H]), 101.7
- C-H: C[CH]C(=N)CC1CO1 + hydrogen atom ([H]), 89.4
- N-H: CCC(=[N])CC1CO1 + hydrogen atom ([H]), 90.7
- C-H: CCC(=N)[CH]C1CO1 + hydrogen atom ([H]), 89.4
- C-H: CCC(=N)C[C]1CO1 + hydrogen atom ([H]), 102.1
- C-H: CCC(=N)CC1[CH]O1 + hydrogen atom ([H]), 104.6

CC(C)(C)COC(=O)NCC1CC1

- C-C: methyl radical ([CH3]) + C[C](C)COC(=O)NCC1CC1, 87.8
- C-C: tert-butyl radical (C[C](C)C) + [CH2]OC(=O)NCC1CC1, 87.4
- C-O: [CH2]C(C)(C)C + [O]C(=O)NCC1CC1, 90.5
- C-O: CC(C)(C)C[O] + O=[C]NCC1CC1, 98.7
- C-N: CC(C)(C)CO[C]=O + [NH]CC1CC1, 101.6
- C-N: CC(C)(C)COC([NH])=O + [CH2]C1CC1, 93.7
- C-C: [CH2]NC(=O)OCC(C)(C)C + [CH]1CC1, 93.2
- C-H: [CH2]C(C)(C)COC(=O)NCC1CC1 + hydrogen atom ([H]), 102.8
- C-H: CC(C)(C)[CH]OC(=O)NCC1CC1 + hydrogen atom ([H]), 98.8
- N-H: CC(C)(C)COC(=O)[N]CC1CC1 + hydrogen atom ([H]), 107.2
- C-H: CC(C)(C)COC(=O)N[CH]C1CC1 + hydrogen atom ([H]), 93.4
- C-H: CC(C)(C)COC(=O)NC[C]1CC1 + hydrogen atom ([H]), 106.6
- C-H: CC(C)(C)COC(=O)NCC1[CH]C1 + hydrogen atom ([H]), 108.9

CSc1cc(CN)ccn1

- C-S: methyl radical ([CH3]) + NCc1ccnc([S])c1, 73.6
- C-S: C[S] + NCc1c[c]ncc1, 84.4
- C-C: CSc1c[c]ccn1 + [CH2]N, 95.3
- C-N: [CH2]c1ccnc(SC)c1 + amino radical ([NH2]), 74.4
- C-H: [CH2]Sc1cc(CN)ccn1 + hydrogen atom ([H]), 94.4
- C-H: CSc1[c]c(CN)ccn1 + hydrogen atom ([H]), 113.4
- C-H: CSc1cc([CH]N)ccn1 + hydrogen atom ([H]), 79.4
- N-H: CSc1cc(C[NH])ccn1 + hydrogen atom ([H]), 100.1
- C-H: CSc1cc(CN)[c]cn1 + hydrogen atom ([H]), 113.9
- C-H: CSc1cc(CN)c[c]n1 + hydrogen atom ([H]), 107.6